Calculated bond strengths (isolated molecules, 298.15 K, from a machine-learned potential, ±0.5 kcal/mol)

CC(C)(C)COC(=O)CCc1ccccc1

bond: radicals formed; bond dissociation enthalpy (kcal/mol)
C-C: [CH3] (methyl radical) + C[C](C)COC(=O)CCc1ccccc1; 88.0
C-C: C[C](C)C (tert-butyl radical) + [CH2]OC(=O)CCc1ccccc1; 88.6
C-O: [CH2]C(C)(C)C + [O]C(=O)CCc1ccccc1; 92.0
C-O: CC(C)(C)C[O] + O=[C]CCc1ccccc1; 100.5
C-C: CC(C)(C)CO[C]=O + [CH2]Cc1ccccc1; 95.1
C-C: [CH2]C(=O)OCC(C)(C)C + [CH2]c1ccccc1 (benzyl radical); 75.3
C-C: [CH2]CC(=O)OCC(C)(C)C + [c]1ccccc1 (phenyl radical); 104.0
C-H: [CH2]C(C)(C)COC(=O)CCc1ccccc1 + [H] (hydrogen atom); 102.5
C-H: CC(C)(C)[CH]OC(=O)CCc1ccccc1 + [H] (hydrogen atom); 98.9
C-H: CC(C)(C)COC(=O)[CH]Cc1ccccc1 + [H] (hydrogen atom); 95.1
C-H: CC(C)(C)COC(=O)C[CH]c1ccccc1 + [H] (hydrogen atom); 89.1
C-H: CC(C)(C)COC(=O)CCc1[c]cccc1 + [H] (hydrogen atom); 112.2
C-H: CC(C)(C)COC(=O)CCc1c[c]ccc1 + [H] (hydrogen atom); 112.5
C-H: CC(C)(C)COC(=O)CCc1cc[c]cc1 + [H] (hydrogen atom); 112.9

N=C(O)Cc1ccc(F)cc1

C-O: N=[C]Cc1ccc(F)cc1 + [OH] (hydroxyl radical); 109.3
C-C: N=[C]O + [CH2]c1ccc(F)cc1; 83.9
C-C: [CH2]C(=N)O + Fc1cc[c]cc1; 97.6
C-F: N=C(O)Cc1cc[c]cc1 + [F] (fluorine atom); 126.5
N-H: [N]=C(O)Cc1ccc(F)cc1 + [H] (hydrogen atom); 100.1
O-H: N=C([O])Cc1ccc(F)cc1 + [H] (hydrogen atom); 102.2
C-H: N=C(O)[CH]c1ccc(F)cc1 + [H] (hydrogen atom); 87.3
C-H: N=C(O)Cc1[c]cc(F)cc1 + [H] (hydrogen atom); 113.2
C-H: N=C(O)Cc1c[c]c(F)cc1 + [H] (hydrogen atom); 115.3

CS(=O)(=O)c1cnon1

C-S: [CH3] (methyl radical) + O=[S](=O)c1cnon1; 75.5
C-S: C[S](=O)=O + [c]1cnon1; 82.0
C-H: [CH2]S(=O)(=O)c1cnon1 + [H] (hydrogen atom); 105.5
C-H: CS(=O)(=O)c1[c]non1 + [H] (hydrogen atom); 121.8

CSCC=COP(=O)(O)O

C-S: [CH3] (methyl radical) + O=P(O)(O)OC=CC[S]; 75.6
C-S: C[S] + [CH2]C=COP(=O)(O)O; 60.1
C-C: [CH2]SC + [CH]=COP(=O)(O)O; 98.0
C-O: [CH]=CCSC + [O]P(=O)(O)O; 105.4
O-P: CSCC=C[O] + O=[P](O)O; 86.3
O-P: CSCC=CO[P](=O)O + [OH] (hydroxyl radical); 123.5
C-H: [CH2]SCC=COP(=O)(O)O + [H] (hydrogen atom); 94.4
C-H: CS[CH]C=COP(=O)(O)O + [H] (hydrogen atom); 84.5
C-H: CSC[C]=COP(=O)(O)O + [H] (hydrogen atom); 112.4
C-H: CSCC=[C]OP(=O)(O)O + [H] (hydrogen atom); 112.6
O-H: CSCC=COP([O])(=O)O + [H] (hydrogen atom); 115.3

CC#CCC=C=CNC(C)=O

C-C: [CH3] (methyl radical) + [C]#CCC=C=CNC(C)=O; 125.5
C-C: [C]#CC + [CH2]C=C=CNC(C)=O; 110.4
C-C: [CH2]C#CC + [CH]=C=CNC(C)=O; 63.0
C-N: [CH]=C=CCC#CC + CC([NH])=O; 86.1
C-N: CC#CCC=C=C[NH] + C[C]=O (acetyl radical); 82.8
C-C: CC#CCC=C=CN[C]=O + [CH3] (methyl radical); 88.9
C-H: [CH2]C#CCC=C=CNC(C)=O + [H] (hydrogen atom); 90.9
C-H: CC#C[CH]C=C=CNC(C)=O + [H] (hydrogen atom); 78.8
C-H: CC#CC[C]=C=CNC(C)=O + [H] (hydrogen atom); 85.7
C-H: CC#CCC=C=[C]NC(C)=O + [H] (hydrogen atom); 91.7
N-H: CC#CCC=C=C[N]C(C)=O + [H] (hydrogen atom); 95.3
C-H: [CH2]C(=O)NC=C=CCC#CC + [H] (hydrogen atom); 98.0

CCc1cccc(C(C)C)c1N

C-C: [CH3] (methyl radical) + [CH2]c1cccc(C(C)C)c1N; 76.9
C-C: [CH2]C (ethyl radical) + CC(C)c1ccc[c]c1N; 101.8
C-C: CCc1ccc[c]c1N + C[CH]C (isopropyl radical); 99.7
C-C: C[CH]c1cccc(CC)c1N + [CH3] (methyl radical); 75.4
C-N: CCc1[c]c(C(C)C)ccc1 + [NH2] (amino radical); 101.7
C-H: [CH2]Cc1cccc(C(C)C)c1N + [H] (hydrogen atom); 100.2
C-H: C[CH]c1cccc(C(C)C)c1N + [H] (hydrogen atom); 87.4
C-H: CCc1[c]ccc(C(C)C)c1N + [H] (hydrogen atom); 112.0
C-H: CCc1c[c]cc(C(C)C)c1N + [H] (hydrogen atom); 113.1
C-H: CCc1cc[c]c(C(C)C)c1N + [H] (hydrogen atom); 111.4
C-H: CCc1cccc([C](C)C)c1N + [H] (hydrogen atom); 89.9
C-H: [CH2]C(C)c1cccc(CC)c1N + [H] (hydrogen atom); 100.8
N-H: CCc1cccc(C(C)C)c1[NH] + [H] (hydrogen atom); 88.8

NC(=O)c1nc(B(O)O)c(COC2CCNC2)o1

C-N: [NH2] (amino radical) + O=[C]c1nc(B(O)O)c(COC2CCNC2)o1; 103.4
C-C: N[C]=O + OB(O)c1n[c]oc1COC1CCNC1; 106.6
C-B: NC(=O)c1n[c]c(COC2CCNC2)o1 + O[B]O; 129.8
B-O: NC(=O)c1nc([B]O)c(COC2CCNC2)o1 + [OH] (hydroxyl radical); 151.5
C-C: NC(=O)c1nc(B(O)O)[c]o1 + [CH2]OC1CCNC1; 109.6
C-O: [CH2]c1oc(C(N)=O)nc1B(O)O + [O]C1CCNC1; 67.1
C-O: NC(=O)c1nc(B(O)O)c(C[O])o1 + [CH]1CCNC1; 86.6
N-H: [NH]C(=O)c1nc(B(O)O)c(COC2CCNC2)o1 + [H] (hydrogen atom); 115.9
O-H: NC(=O)c1nc(B([O])O)c(COC2CCNC2)o1 + [H] (hydrogen atom); 117.4
C-H: NC(=O)c1nc(B(O)O)c([CH]OC2CCNC2)o1 + [H] (hydrogen atom); 81.3
C-H: NC(=O)c1nc(B(O)O)c(CO[C]2CCNC2)o1 + [H] (hydrogen atom); 97.1
C-H: NC(=O)c1nc(B(O)O)c(COC2[CH]CNC2)o1 + [H] (hydrogen atom); 98.8
C-H: NC(=O)c1nc(B(O)O)c(COC2C[CH]NC2)o1 + [H] (hydrogen atom); 90.3
N-H: NC(=O)c1nc(B(O)O)c(COC2CC[N]C2)o1 + [H] (hydrogen atom); 92.1
C-H: NC(=O)c1nc(B(O)O)c(COC2[CH]NCC2)o1 + [H] (hydrogen atom); 88.8

CCc1cc(C(C)C)[nH]n1

C-C: [CH3] (methyl radical) + [CH2]c1cc(C(C)C)[nH]n1; 79.4
C-C: [CH2]C (ethyl radical) + CC(C)c1c[c]n[nH]1; 107.5
C-C: CCc1c[c][nH]n1 + C[CH]C (isopropyl radical); 108.0
C-C: C[CH]c1cc(CC)n[nH]1 + [CH3] (methyl radical); 76.3
C-H: [CH2]Cc1cc(C(C)C)[nH]n1 + [H] (hydrogen atom); 101.4
C-H: C[CH]c1cc(C(C)C)[nH]n1 + [H] (hydrogen atom); 89.3
C-H: CCc1[c]c(C(C)C)[nH]n1 + [H] (hydrogen atom); 119.6
C-H: CCc1cc([C](C)C)[nH]n1 + [H] (hydrogen atom); 85.4
C-H: [CH2]C(C)c1cc(CC)n[nH]1 + [H] (hydrogen atom); 101.4
N-H: CCC1=N[N]C(C(C)C)=C1 + [H] (hydrogen atom); 101.7